Computed electron affinities of radicals (gas phase, 298.15 K, ±0.5 kcal/mol):

radical: anion; electron affinity (kcal/mol)
- CC(=O)NC1CO[C](C=O)C1: CC(=O)NC1CO[C-](C=O)C1; 35.7
- [CH2]C(=O)NC1CCCC1c1ccccc1: [CH2-]C(=O)NC1CCCC1c1ccccc1; 39.2
- [CH2]C(=O)OCC=CC1CCC1: [CH2-]C(=O)OCC=CC1CCC1; 41.4
- [CH2]C(=O)NC1COC(C=O)C1: [CH2-]C(=O)NC1COC(C=O)C1; 42.5
- CS(=O)(=O)[C](O)CC=O: CS(=O)(=O)[C-](O)CC=O; 43.7
- CC(C)C1=CC=C(Br)[N]1: CC(C)c1ccc(Br)[n-]1; 56.0
- C#Cc1cccc(C(=O)NC[S])c1: C#Cc1cccc(C(=O)NC[S-])c1; 61.5
- [CH2]S(=O)(=O)C(O)CC=O: [CH2-]S(=O)(=O)C(O)CC=O; 63.2
- CC(=O)[N]C1CCCC1c1ccccc1: CC(=O)[N-]C1CCCC1c1ccccc1; 64.7
- CS(=O)(=O)C(O)[CH]C=O: CS(=O)(=O)C(O)[CH-]C=O; 67.2
- CC(=O)[N]C1COC(C=O)C1: CC(=O)[N-]C1COC(C=O)C1; 71.8
- C#Cc1cccc(C(=O)[N]CS)c1: C#Cc1cccc(C(=O)[N-]CS)c1; 77.9
- [C]#Cc1cccc(C(=O)NCS)c1: [C-]#Cc1cccc(C(=O)NCS)c1; 81.1
- CS(=O)(=O)C([O])CC=O: CS(=O)(=O)C([O-])CC=O; 82.4